Calculated positions (Å), relaxed molecules. Atoms in no particular order

atom x y z
H1 0.722 1.734 -1.134
C2 0.237 -1.574 -0.920
H3 0.862 -2.145 -0.228
H4 3.149 1.725 -0.897
N5 -2.251 2.791 -0.489
H6 -0.987 -1.844 1.558
H7 -2.146 -2.048 0.246
H8 -0.397 -2.278 -1.456
H9 -2.251 -0.638 1.300
C10 2.524 1.171 -0.213
C11 -1.561 -1.312 0.797
S12 -0.676 1.640 1.589
H13 -1.227 -0.010 -0.875
C14 -0.628 -0.574 -0.154
C15 1.198 1.172 -0.336
H16 0.854 -0.093 1.344
H17 0.891 -1.085 -1.637
H18 3.015 0.618 0.577
C19 -1.606 2.321 0.357
C20 0.277 0.427 0.574

Bonds of each atom but hydrogen, with their lengths:
C2: H3 1.093, H8 1.089, C14 1.528, H17 1.087
N5: C19 1.163
C10: H4 1.080, C15 1.332, H18 1.082
C11: H6 1.092, H7 1.090, H9 1.088, C14 1.523
S12: C19 1.687, C20 1.847
C14: C2 1.528, C11 1.523, H13 1.094, C20 1.533
C15: H1 1.086, C10 1.332, C20 1.494
C19: N5 1.163, S12 1.687
C20: S12 1.847, C14 1.533, C15 1.494, H16 1.094

Double bond: C10=C15
Triple bond: N5#C19

SMILES: C=C[C@@H](SC#N)C(C)C

Atoms in the order of the SMILES: C10, C15, C20, S12, C19, N5, C14, C2, C11

atom x y z
H1 -1.294 -1.902 -0.914
N2 0.200 -0.256 -0.011
H3 0.174 4.570 3.738
C4 1.315 -1.699 -3.076
C5 0.912 -2.650 -4.003
C6 0.033 1.020 1.949
H7 1.668 1.112 0.466
O8 1.009 -0.475 -1.120
C9 0.504 1.956 2.779
H10 -1.302 4.417 4.729
H11 -0.598 -4.078 -4.550
H12 -1.365 4.024 2.985
H13 -2.004 -3.594 -2.573
H14 2.241 -1.155 -3.193
C15 0.512 -1.441 -1.971
H16 1.439 2.483 2.629
O17 -1.644 1.553 4.233
C18 -1.073 -3.065 -2.717
C19 0.725 0.642 0.736
H20 1.536 -2.851 -4.863
C21 -0.685 -2.114 -1.777
C22 -0.752 4.014 3.882
C23 -0.285 -3.338 -3.828
H24 -0.900 0.523 2.186
S25 -0.370 2.301 4.283

Bonds of each atom but hydrogen, with their lengths:
N2: O8 1.390, C19 1.281
C4: C5 1.388, H14 1.080, C15 1.390
C5: C4 1.388, H20 1.081, C23 1.392
C6: C9 1.337, C19 1.447, H24 1.083
O8: N2 1.390, C15 1.380
C9: C6 1.337, H16 1.084, S25 1.773
C15: C4 1.390, O8 1.380, C21 1.387
O17: S25 1.478
C18: H13 1.080, C21 1.392, C23 1.389
C19: N2 1.281, C6 1.447, H7 1.088
C21: H1 1.077, C15 1.387, C18 1.392
C22: H3 1.090, H10 1.087, H12 1.086, S25 1.800
C23: C5 1.392, H11 1.080, C18 1.389
S25: C9 1.773, O17 1.478, C22 1.800

Double bonds: N2=C19, C6=C9, O17=S25
Aromatic bonds: C4:C5, C4:C15, C5:C23, C15:C21, C18:C21, C18:C23

SMILES: C[S@@](=O)/C=C/C=N/Oc1ccccc1

Atoms in the order of the SMILES: C22, S25, O17, C9, C6, C19, N2, O8, C15, C4, C5, C23, C18, C21

atom x y z
H1 0.277 -0.028 -3.149
H2 -1.088 -0.341 -1.247
H3 0.949 1.321 0.964
O4 -0.381 -2.179 -0.828
O5 0.959 -0.312 -1.214
O6 -0.294 -1.242 1.616
C7 -0.113 1.080 1.059
C8 -0.252 -0.809 -0.711
H9 1.073 -1.590 -2.842
H10 -0.205 -2.544 0.051
C11 1.087 -0.526 -2.611
H12 2.038 -0.097 -2.907
H13 -0.201 0.769 3.188
C14 -0.249 -0.389 0.759
H15 -0.630 1.665 0.298
F16 -1.992 1.314 2.462
H17 -0.368 2.470 2.681
C18 -0.610 1.439 2.435

Bonds of each atom but hydrogen, with their lengths:
O4: C8 1.381, H10 0.968
O5: C8 1.402, C11 1.419
O6: C14 1.210
C7: H3 1.093, C14 1.505, H15 1.090, C18 1.506
C8: H2 1.098, O4 1.381, O5 1.402, C14 1.529
C11: H1 1.092, O5 1.419, H9 1.089, H12 1.084
C14: O6 1.210, C7 1.505, C8 1.529
F16: C18 1.388
C18: C7 1.506, H13 1.088, F16 1.388, H17 1.087

Double bond: O6=C14

SMILES: CO[C@@H](O)C(=O)CCF

Atoms in the order of the SMILES: C11, O5, C8, O4, C14, O6, C7, C18, F16

atom x y z
H1 0.272 1.014 -1.425
O2 2.859 -0.548 2.120
H3 -0.908 -1.724 -0.881
C4 0.949 -0.106 0.290
C5 -1.363 -0.064 1.250
H6 -2.084 1.037 -0.464
N7 3.052 0.405 1.386
N8 2.281 0.494 0.243
H9 -2.921 -0.484 -0.189
H10 -2.483 -0.909 -2.567
H11 -2.026 0.442 1.952
N12 -1.557 -0.502 -2.511
C13 0.369 -0.031 -1.114
H14 -0.049 1.631 1.045
H15 1.042 -0.524 -1.818
H16 1.094 -1.149 0.570
C17 -1.941 -0.003 -0.159
H18 2.333 1.451 -0.079
O19 3.902 1.270 1.528
H20 0.448 0.493 2.299
C21 0.024 0.568 1.298
H22 -1.295 -1.105 1.576
C23 -1.014 -0.667 -1.166
H24 -0.983 -0.990 -3.187

Bonds of each atom but hydrogen, with their lengths:
O2: N7 1.218
C4: N8 1.462, C13 1.521, H16 1.090, C21 1.525
C5: H11 1.090, C17 1.524, C21 1.525, H22 1.093
N7: O2 1.218, N8 1.382, O19 1.221
N8: C4 1.462, N7 1.382, H18 1.011
N12: H10 1.013, C23 1.460, H24 1.012
C13: H1 1.095, C4 1.521, H15 1.092, C23 1.523
C17: C5 1.524, H6 1.093, H9 1.092, C23 1.521
O19: N7 1.221
C21: C4 1.525, C5 1.525, H14 1.095, H20 1.090
C23: H3 1.100, N12 1.460, C13 1.523, C17 1.521

Double bond: N7=O19

SMILES: N[C@@H]1CCC[C@H](N[N+](=O)[O-])C1

Atoms in the order of the SMILES: N12, C23, C17, C5, C21, C4, N8, N7, O19, O2, C13

atom x y z
C1 0.316 1.408 -0.935
H2 0.651 -1.025 -1.722
F3 1.996 2.564 0.204
C4 0.970 0.907 1.472
H5 1.019 1.222 -1.754
H6 1.603 1.147 2.311
H7 0.243 0.115 1.555
C8 -0.135 -0.885 -0.993
H9 -0.214 2.333 -1.157
C10 -0.653 -1.879 -0.272
O11 -0.649 0.387 -0.860
C12 1.086 1.574 0.337
H13 -0.287 -2.884 -0.415
H14 -2.115 -0.827 0.630
H15 -2.224 -2.468 0.862
N16 -1.602 -1.688 0.735

Bonds of each atom but hydrogen, with their lengths:
C1: H5 1.095, H9 1.089, O11 1.407, C12 1.496
F3: C12 1.351
C4: H6 1.078, H7 1.078, C12 1.322
C8: H2 1.081, C10 1.333, O11 1.378
C10: C8 1.333, H13 1.079, N16 1.397
O11: C1 1.407, C8 1.378
C12: C1 1.496, F3 1.351, C4 1.322
N16: C10 1.397, H14 1.008, H15 1.006

Double bonds: C4=C12, C8=C10

SMILES: C=C(F)CO/C=C\N

Atoms in the order of the SMILES: C4, C12, F3, C1, O11, C8, C10, N16

atom x y z
H1 1.253 0.300 -1.363
H2 -0.756 -1.715 0.331
H3 -2.592 0.478 1.432
C4 3.522 0.119 -0.156
H5 -0.566 -0.868 1.875
C6 -1.174 0.667 -1.043
C7 2.156 0.176 0.479
Br8 -2.899 -1.361 -1.885
H9 -3.347 0.846 -0.856
C10 -0.925 -0.774 0.856
H11 -0.237 1.243 0.767
H12 4.094 -0.673 0.319
N13 1.100 0.138 -0.381
C14 -0.229 0.363 0.109
H15 -3.094 -1.159 1.007
H16 4.030 1.061 0.041
C17 -2.399 -0.361 0.760
H18 3.484 -0.052 -1.229
O19 1.995 0.241 1.685
O20 -0.862 1.200 -2.076
C21 -2.554 0.130 -0.673

Bonds of each atom but hydrogen, with their lengths:
C4: C7 1.507, H12 1.086, H16 1.088, H18 1.087
C6: C14 1.521, O20 1.204, C21 1.526
C7: C4 1.507, N13 1.362, O19 1.218
Br8: C21 1.952
C10: H2 1.091, H5 1.084, C14 1.528, C17 1.534
N13: H1 1.007, C7 1.362, C14 1.434
C14: C6 1.521, C10 1.528, H11 1.099, N13 1.434
C17: H3 1.092, C10 1.534, H15 1.087, C21 1.523
O19: C7 1.218
O20: C6 1.204
C21: C6 1.526, Br8 1.952, H9 1.084, C17 1.523

Double bonds: C6=O20, C7=O19

SMILES: CC(=O)N[C@@H]1CC[C@H](Br)C1=O

Atoms in the order of the SMILES: C4, C7, O19, N13, C14, C10, C17, C21, Br8, C6, O20

atom x y z
C1 0.461 -1.358 1.163
H2 -1.761 -1.730 -2.567
H3 3.206 0.475 -0.831
H4 -0.051 2.645 1.621
C5 -1.331 2.143 3.203
C6 2.440 -0.041 -0.269
H7 -2.029 1.433 3.626
H8 1.072 -0.816 -2.228
H9 -1.126 3.039 3.769
C10 -0.512 0.025 -2.967
H11 -0.319 0.990 -2.497
S12 -1.911 1.226 -0.297
C13 -0.991 0.693 1.204
H14 -0.312 -1.874 1.718
H15 -0.867 0.203 -3.981
C16 1.281 0.632 0.096
H17 3.509 -1.906 -0.217
C18 2.612 -1.381 0.076
C19 0.280 -0.021 0.820
H20 -2.803 -1.025 -0.543
C21 -0.746 1.920 2.029
C22 1.619 -2.037 0.792
H23 1.740 -3.077 1.060
H24 -1.636 0.011 1.759
C25 -1.531 -0.740 -2.186
O26 0.681 -0.736 -3.104
C27 -2.122 -0.354 -1.051
H28 1.141 1.663 -0.201

Bonds of each atom but hydrogen, with their lengths:
C1: H14 1.083, C19 1.392, C22 1.393
C5: H7 1.082, H9 1.079, C21 1.330
C6: H3 1.081, C16 1.389, C18 1.394
C10: H11 1.091, H15 1.089, C25 1.495, O26 1.422
S12: C13 1.839, C27 1.763
C13: S12 1.839, C19 1.508, C21 1.499, H24 1.090
C16: C6 1.389, C19 1.397, H28 1.082
C18: C6 1.394, H17 1.080, C22 1.389
C19: C1 1.392, C13 1.508, C16 1.397
C21: H4 1.084, C5 1.330, C13 1.499
C22: C1 1.393, C18 1.389, H23 1.081
C25: H2 1.085, C10 1.495, C27 1.337
O26: H8 0.963, C10 1.422
C27: S12 1.763, H20 1.083, C25 1.337

Double bonds: C5=C21, C25=C27
Aromatic bonds: C1:C19, C1:C22, C6:C16, C6:C18, C16:C19, C18:C22

SMILES: C=C[C@@H](S/C=C\CO)c1ccccc1

Atoms in the order of the SMILES: C5, C21, C13, S12, C27, C25, C10, O26, C19, C16, C6, C18, C22, C1

atom x y z
O1 0.247 1.628 -1.562
C2 -2.283 -1.997 0.565
H3 1.379 4.124 -1.143
Cl4 3.379 4.507 0.028
O5 0.104 0.712 0.518
H6 -3.122 -1.880 1.250
H7 2.643 2.978 -1.595
C8 2.158 3.473 -0.761
H9 -0.761 -0.996 1.873
H10 -2.632 -1.833 -0.458
H11 2.409 1.853 0.639
C12 -1.228 -0.986 0.891
C13 0.584 1.585 -0.418
O14 -1.806 -3.310 0.749
C15 1.610 2.475 0.235
N16 -0.891 -0.152 -0.008
C17 -0.910 -3.704 -0.274
H18 1.151 2.983 1.083
H19 -0.023 -3.067 -0.305
H20 -1.400 -3.668 -1.251
H21 -0.613 -4.724 -0.054

Bonds of each atom but hydrogen, with their lengths:
O1: C13 1.193
C2: H6 1.089, H10 1.093, C12 1.497, O14 1.409
Cl4: C8 1.784
O5: C13 1.367, N16 1.419
C8: H3 1.085, Cl4 1.784, H7 1.084, C15 1.513
C12: C2 1.497, H9 1.087, N16 1.272
C13: O1 1.193, O5 1.367, C15 1.507
O14: C2 1.409, C17 1.416
C15: C8 1.513, H11 1.090, C13 1.507, H18 1.090
N16: O5 1.419, C12 1.272
C17: O14 1.416, H19 1.092, H20 1.094, H21 1.085

Double bonds: O1=C13, C12=N16

SMILES: COC/C=N/OC(=O)CCCl

Atoms in the order of the SMILES: C17, O14, C2, C12, N16, O5, C13, O1, C15, C8, Cl4